## Deprotonation enthalpies, calculated (gas phase, 298.15 K, ±0.5 kcal/mol)

### O=CN(CO)CBr

| ion formed | atom | deprotonation enthalpy (kcal/mol) |
| --- | --- | --- |
| O=CN(C[O-])CBr | O | 349.9 |

### O=CN(CO)CC(F)(F)F

| ion formed | atom | deprotonation enthalpy (kcal/mol) |
| --- | --- | --- |
| O=CN(C[O-])CC(F)(F)F | O | 350.1 |

### O=CN(CO)CC(F)F

| ion formed | atom | deprotonation enthalpy (kcal/mol) |
| --- | --- | --- |
| O=CN(C[O-])CC(F)F | O | 351.9 |

### O=CN(CO)CC1CCC1

| ion formed | atom | deprotonation enthalpy (kcal/mol) |
| --- | --- | --- |
| O=CN(C[O-])CC1CCC1 | O | 358.1 |

### O=CN(CO)CCc1ccccc1

| ion formed | atom | deprotonation enthalpy (kcal/mol) |
| --- | --- | --- |
| O=CN(C[O-])CCc1ccccc1 | O | 356.1 |

### O=CN(CO)CF

| ion formed | atom | deprotonation enthalpy (kcal/mol) |
| --- | --- | --- |
| O=CN(C[O-])CF | O | 354.6 |

### O=CN(CO)COC(F)(F)F

| ion formed | atom | deprotonation enthalpy (kcal/mol) |
| --- | --- | --- |
| O=CN(C[O-])COC(F)(F)F | O | 349.6 |